**Calculated conformers (gas phase, atoms numbered as in the SMILES, hydrogens last, machine-learned potential, ±0.1 kcal/mol)**

COc1ccc([C@@H]2C[C@@H]2B(O)O)cc1

| conformer | shape | energy above the lowest (kcal/mol) |
| --- | --- | --- |
| 1 | C1-O2-C3-C4 -180°; C5-C6-C7-C8 -33°; C8-C9-B10-O11 131°; C9-B10-O11-H24 -179°; C9-B10-O12-H25 -9° | 0.00 |
| 2 | C1-O2-C3-C4 0°; C5-C6-C7-C8 144°; C8-C9-B10-O11 170°; C9-B10-O11-H24 1°; C9-B10-O12-H25 -176° | 1.94 |
| 3 | C1-O2-C3-C4 -1°; C5-C6-C7-C8 146°; C8-C9-B10-O11 129°; C9-B10-O11-H24 0°; C9-B10-O12-H25 -9° | 2.28 |

COc1ccc([C@@H]2C[C@H]2B(O)O)cc1

| conformer | shape | energy above the lowest (kcal/mol) |
| --- | --- | --- |
| 1 | C1-O2-C3-C4 -179°; C5-C6-C7-C8 35°; C8-C9-B10-O11 -148°; C9-B10-O11-H24 0°; C9-B10-O12-H25 179° | 0.00 |
| 2 | C1-O2-C3-C4 0°; C5-C6-C7-C8 33°; C8-C9-B10-O11 32°; C9-B10-O11-H24 179°; C9-B10-O12-H25 0° | 0.14 |
| 3 | C1-O2-C3-C4 179°; C5-C6-C7-C8 133°; C8-C9-B10-O11 -147°; C9-B10-O11-H24 1°; C9-B10-O12-H25 180° | 0.80 |